**Isomers, calculated (gas phase, 298.15 K)**

C8H12N2O2 (±0.02 eV):

isomer	relative enthalpy (eV)
CC(=O)CC[C@@H](C#N)NC(C)=O	0.000
C=CC[C@@H](CO)C(=O)NCC#N	0.947
CO/C(CC#N)=N/CCC(C)=O	1.079
N#C[C@@H](CO)C(=O)NCC1CC1	1.091

C11H16ClO2P (±0.03 eV):

isomer	relative enthalpy (eV)
CP(C)C[C@@H](O)[C@@H](O)c1ccc(Cl)cc1	0.000
CO[C@@](O)(Cc1ccc(Cl)cc1)P(C)C	0.400
CP(C)COCOCc1ccc(Cl)cc1	0.880

C16H28N4OSSi (±0.014 eV):

isomer	relative enthalpy (eV)
C[C@@H]1CCCO[C@@H]1[C@@H](CNN)[C@H](C#Cc1nncs1)[Si](C)(C)C	0.000
C[C@@H]1CCCO[C@@H]1[C@H](CNN)[C@H](C#Cc1nncs1)[Si](C)(C)C	0.048
C[C@@H]1CCCO[C@H]1[C@@H](CNN)[C@@H](C#Cc1nncs1)[Si](C)(C)C	0.206

C9H14BN3O3 (±0.011 eV):

isomer	relative enthalpy (eV)
CO/N=C/c1nc(B(O)O)ccc1N(C)C	0.000
CO/N=C\c1nc(B(O)O)ccc1N(C)C	0.089

C12H15NO2 (±0.011 eV):

isomer	relative enthalpy (eV)
C/N=C(\CC(C)=O)c1ccc(OC)cc1	0.000
C/N=C(/CC(C)=O)c1ccc(OC)cc1	0.040

C11H16O2 (±0.01 eV):

isomer	relative enthalpy (eV)
C=C[C@@H](OC/C=C/C(=C)C)[C@H]1CO1	0.000
C=C[C@@H](OC/C=C/C(=C)C)[C@@H]1CO1	0.028
C=C[C@@H](OC/C=C\C(=C)C)[C@H]1CO1	0.183
C=C[C@@H](OC/C=C\C(=C)C)[C@@H]1CO1	0.188